## Heats of reaction, calculated (isolated molecules, 298.15 K, ±0.8 kcal/mol)

reaction: type | heat of reaction (kcal/mol)
Oc1cc(-c2cccc(Cl)c2)[nH]n1 + hydrogen chloride, Cl ⇌ Oc1cc(-c2ccccc2)[nH]n1 + chlorine, ClCl: reverse of the chlorination of the aromatic ring | 29.1
Oc1n[nH]c(-c2ccccc2)c1Cl + hydrogen chloride, Cl ⇌ Oc1cc(-c2ccccc2)[nH]n1 + chlorine, ClCl: reverse of the chlorination of the aromatic ring | 25.1
Cc1cc(O)[nH]n1 + fluoroform, FC(F)F ⇌ Oc1cc(C(F)(F)F)n[nH]1 + methane, C: reverse of the exchange of groups with methane | -2.3
Oc1[nH]nc(C(F)(F)F)c1Cl + hydrogen chloride, Cl ⇌ Oc1cc(C(F)(F)F)n[nH]1 + chlorine, ClCl: reverse of the chlorination of the aromatic ring | 25.0
Oc1cc(Cc2ccccc2Cl)n[nH]1 + hydrogen chloride, Cl ⇌ Oc1cc(Cc2ccccc2)n[nH]1 + chlorine, ClCl: reverse of the chlorination of the aromatic ring | 29.9
Oc1cc(C(Cl)c2ccccc2)n[nH]1 + hydrogen chloride, Cl ⇌ Oc1cc(Cc2ccccc2)n[nH]1 + chlorine, ClCl: reverse of the chlorination of a saturated carbon | 27.7
O=[N+]([O-])c1c(S)n[nH]c1O + water, O ⇌ Oc1cc(S)n[nH]1 + nitric acid, O[N+](=O)[O-]: reverse of the nitration of the aromatic ring with nitric acid | 34.7
Oc1[nH]nc(S)c1Cl + hydrogen chloride, Cl ⇌ Oc1cc(S)n[nH]1 + chlorine, ClCl: reverse of the chlorination of the aromatic ring | 26.5
O=[N+]([O-])c1c(S)n[nH]c1C1CC1 + water, O ⇌ Sc1cc(C2CC2)[nH]n1 + nitric acid, O[N+](=O)[O-]: reverse of the nitration of the aromatic ring with nitric acid | 29.1
Sc1cc(C2(Cl)CC2)[nH]n1 + hydrogen chloride, Cl ⇌ Sc1cc(C2CC2)[nH]n1 + chlorine, ClCl: reverse of the chlorination of a saturated carbon | 28.6
Sc1cc(Cc2ccc(Cl)cc2)[nH]n1 + hydrogen chloride, Cl ⇌ Sc1cc(Cc2ccccc2)[nH]n1 + chlorine, ClCl: reverse of the chlorination of the aromatic ring | 29.0
O=[N+]([O-])c1ccccc1Cc1cc(S)n[nH]1 + water, O ⇌ Sc1cc(Cc2ccccc2)[nH]n1 + nitric acid, O[N+](=O)[O-]: reverse of the nitration of the aromatic ring with nitric acid | 29.4
Cc1cc(-c2ccccc2)n[nH]1 + toluene, Cc1ccccc1 ⇌ c1ccc(Cc2cc(-c3ccccc3)n[nH]2)cc1 + methane, C: reverse of the exchange of groups with methane | -2.8
O=[N+]([O-])c1ccc(Cc2cc(-c3ccccc3)n[nH]2)cc1 + water, O ⇌ c1ccc(Cc2cc(-c3ccccc3)n[nH]2)cc1 + nitric acid, O[N+](=O)[O-]: reverse of the nitration of the aromatic ring with nitric acid | 30.0
Clc1cccc(Cc2cc(C3CC3)[nH]n2)c1 + hydrogen chloride, Cl ⇌ c1ccc(Cc2cc(C3CC3)[nH]n2)cc1 + chlorine, ClCl: reverse of the chlorination of the aromatic ring | 29.8
O=[N+]([O-])c1c(Cc2ccccc2)n[nH]c1C1CC1 + water, O ⇌ c1ccc(Cc2cc(C3CC3)[nH]n2)cc1 + nitric acid, O[N+](=O)[O-]: reverse of the nitration of the aromatic ring with nitric acid | 30.0
O=[N+]([O-])c1ncc(Br)cc1C1CC1 + water, O ⇌ Brc1cncc(C2CC2)c1 + nitric acid, O[N+](=O)[O-]: reverse of the nitration of the aromatic ring with nitric acid | 26.1
CC(C)c1cncc(Br)c1 ⇌ Brc1cncc(C2CC2)c1 + hydrogen, [H][H]: reverse of the opening of the three-membered ring with hydrogen | 36.7
C#Cc1cnc([N+](=O)[O-])c(-c2ccccc2)c1 + water, O ⇌ C#Cc1cncc(-c2ccccc2)c1 + nitric acid, O[N+](=O)[O-]: reverse of the nitration of the aromatic ring with nitric acid | 25.3
C#Cc1cncc(-c2ccccc2)c1[N+](=O)[O-] + water, O ⇌ C#Cc1cncc(-c2ccccc2)c1 + nitric acid, O[N+](=O)[O-]: reverse of the nitration of the aromatic ring with nitric acid | 22.4
C#Cc1cncc(C(N)=O)c1 ⇌ C#Cc1cncc(C#N)c1 + water, O: reverse of the addition of water to the C≡N bond | 18.9
C=Cc1cncc(C#N)c1 ⇌ C#Cc1cncc(C#N)c1 + hydrogen, [H][H]: reverse of the hydrogenation of the C#C bond to C=C | 42.1
C#Cc1cc(C(=O)O)cnc1[N+](=O)[O-] + water, O ⇌ C#Cc1cncc(C(=O)O)c1 + nitric acid, O[N+](=O)[O-]: reverse of the nitration of the aromatic ring with nitric acid | 23.5
acetylene, C#C + Cc1cncc(C(=O)O)c1 ⇌ C#Cc1cncc(C(=O)O)c1 + methane, C: reverse of the exchange of groups with methane | -6.7